A distorted molecule, calculated positions (Å) and forces (eV/Å, ±0.009). Atoms in the order of the SMILES, hydrogens last

C/C=C/COP(=O)(OC)OC

Energy above the relaxed shape: 1.025 eV

atom	x (Å)	y (Å)	z (Å)	Fx (eV/Å)	Fy (eV/Å)	Fz (eV/Å)
C1	-2.944	-2.025	0.922	0.016	0.035	0.019
C2	-2.122	-1.338	-0.118	-0.014	0.006	0.005
C3	-2.104	-0.020	-0.318	0.000	-0.034	-0.041
C4	-1.254	0.620	-1.362	-0.048	-0.001	0.011
O5	-0.196	1.395	-0.744	0.058	-0.028	0.046
P6	1.205	0.729	-0.493	0.148	0.326	-0.906
O7	1.316	-0.664	-0.919	-0.002	0.092	0.048
O8	2.165	1.763	-1.175	0.040	0.025	-0.053
C9	3.570	1.473	-1.161	-0.003	-0.002	-0.014
O10	1.520	0.973	1.034	-0.150	0.114	-1.604
C11	0.868	0.010	1.788	3.071	2.478	6.864
H12	-3.614	-2.756	0.469	-0.023	-0.016	-0.016
H13	-3.543	-1.313	1.488	0.010	-0.012	-0.011
H14	-2.306	-2.571	1.618	0.006	0.000	0.000
H15	-1.486	-1.961	-0.739	0.002	0.005	-0.002
H16	-2.706	0.637	0.301	-0.013	0.017	0.018
H17	-1.813	1.339	-1.955	0.006	0.005	0.001
H18	-0.815	-0.131	-2.013	0.009	-0.013	-0.010
H19	4.048	2.245	-1.752	0.000	0.002	0.000
H20	3.754	0.495	-1.600	0.002	0.002	0.004
H21	3.945	1.501	-0.140	0.009	0.003	0.006
H22	1.222	-0.958	1.733	0.363	-1.974	-1.020
H23	1.348	0.340	2.953	-1.445	-1.141	-2.759
H24	-0.137	0.163	1.988	-2.046	0.113	-0.584